Conformers, computed (gas phase, atoms numbered as in the SMILES, hydrogens last, ±0.1 kcal/mol):

C[S@](=O)C[C@H](Br)C1CC1

conformer: shape | relative energy (kcal/mol)
- 1: C1-S2-C4-C5 167°; S2-C4-C5-Br6 -175°; C4-C5-C7-C8 -160° | 0.00
- 2: C1-S2-C4-C5 67°; S2-C4-C5-Br6 -101°; C4-C5-C7-C8 -85° | 1.51
- 3: C1-S2-C4-C5 171°; S2-C4-C5-Br6 -172°; C4-C5-C7-C8 79° | 2.09
- 4: C1-S2-C4-C5 -97°; S2-C4-C5-Br6 -170°; C4-C5-C7-C8 -91° | 2.92

C[S@](=O)C[C@@H](Br)C1CC1

- 1: C1-S2-C4-C5 169°; S2-C4-C5-Br6 70°; C4-C5-C7-C8 156° | 0.00
- 2: C1-S2-C4-C5 -167°; S2-C4-C5-Br6 178°; C4-C5-C7-C8 163° | 1.08
- 3: C1-S2-C4-C5 87°; S2-C4-C5-Br6 163°; C4-C5-C7-C8 97° | 1.32
- 4: C1-S2-C4-C5 169°; S2-C4-C5-Br6 67°; C4-C5-C7-C8 -81° | 1.51

COC(CCl)(NC(C)=O)OC

- 1: C1-O2-C3-C4 -170°; O2-C3-C4-Cl5 -175°; O2-C3-N6-C7 -63°; C3-N6-C7-C8 -172°; O2-C3-O10-C11 62° | 0.00
- 2: C1-O2-C3-C4 -180°; O2-C3-C4-Cl5 -177°; O2-C3-N6-C7 -56°; C3-N6-C7-C8 1°; O2-C3-O10-C11 62° | 3.05
- 3: C1-O2-C3-C4 57°; O2-C3-C4-Cl5 55°; O2-C3-N6-C7 -156°; C3-N6-C7-C8 170°; O2-C3-O10-C11 -163° | 3.57
- 4: C1-O2-C3-C4 -141°; O2-C3-C4-Cl5 179°; O2-C3-N6-C7 -72°; C3-N6-C7-C8 -160°; O2-C3-O10-C11 -49° | 4.06
- 5: C1-O2-C3-C4 51°; O2-C3-C4-Cl5 56°; O2-C3-N6-C7 -33°; C3-N6-C7-C8 15°; O2-C3-O10-C11 -54° | 4.62

O/N=C(/Cl)CC1CC1

- 1: H9-O1-N2-C3 -179°; N2-C3-C5-C6 -108°; C3-C5-C6-C7 151° | 0.00
- 2: H9-O1-N2-C3 179°; N2-C3-C5-C6 88°; C3-C5-C6-C7 154° | 0.30